Conformers (computed, isolated molecules, atoms numbered as in the SMILES, hydrogens last, from a machine-learned potential, ±0.1 kcal/mol):

C=C/C=C(\C(=O)COC)C(=O)OC

{"conformer": "1", "shape": "C1-C2-C3-C4 -179°; C3-C4-C5-O6 -41°; C4-C5-C7-O8 -22°; C5-C7-O8-C9 -77°; C3-C4-C10-O11 -21°", "energy_above_the_lowest_kcal_per_mol": 0.00}
{"conformer": "2", "shape": "C1-C2-C3-C4 -179°; C3-C4-C5-O6 -38°; C4-C5-C7-O8 -32°; C5-C7-O8-C9 158°; C3-C4-C10-O11 160°", "energy_above_the_lowest_kcal_per_mol": 0.14}
{"conformer": "3", "shape": "C1-C2-C3-C4 -178°; C3-C4-C5-O6 -41°; C4-C5-C7-O8 -32°; C5-C7-O8-C9 -73°; C3-C4-C10-O11 159°", "energy_above_the_lowest_kcal_per_mol": 0.40}
{"conformer": "4", "shape": "C1-C2-C3-C4 -179°; C3-C4-C5-O6 -42°; C4-C5-C7-O8 -24°; C5-C7-O8-C9 170°; C3-C4-C10-O11 -18°", "energy_above_the_lowest_kcal_per_mol": 0.51}
{"conformer": "5", "shape": "C1-C2-C3-C4 179°; C3-C4-C5-O6 65°; C4-C5-C7-O8 -176°; C5-C7-O8-C9 73°; C3-C4-C10-O11 5°", "energy_above_the_lowest_kcal_per_mol": 2.05}

C#CC[C@H]1C[C@H]1C=C

{"conformer": "1", "shape": "C2-C3-C4-C5 -154°; C5-C6-C7-C8 -20°", "energy_above_the_lowest_kcal_per_mol": 0.00}
{"conformer": "2", "shape": "C2-C3-C4-C5 89°; C5-C6-C7-C8 -149°", "energy_above_the_lowest_kcal_per_mol": 0.04}
{"conformer": "3", "shape": "C2-C3-C4-C5 84°; C5-C6-C7-C8 -17°", "energy_above_the_lowest_kcal_per_mol": 0.33}
{"conformer": "4", "shape": "C2-C3-C4-C5 -164°; C5-C6-C7-C8 121°", "energy_above_the_lowest_kcal_per_mol": 1.58}

C#CC[C@H]1C[C@@H]1C=C

{"conformer": "1", "shape": "C2-C3-C4-C5 -34°; C5-C6-C7-C8 16°", "energy_above_the_lowest_kcal_per_mol": 0.00}
{"conformer": "2", "shape": "C2-C3-C4-C5 -36°; C5-C6-C7-C8 -88°", "energy_above_the_lowest_kcal_per_mol": 0.28}
{"conformer": "3", "shape": "C2-C3-C4-C5 85°; C5-C6-C7-C8 16°", "energy_above_the_lowest_kcal_per_mol": 0.46}
{"conformer": "4", "shape": "C2-C3-C4-C5 -155°; C5-C6-C7-C8 -95°", "energy_above_the_lowest_kcal_per_mol": 0.55}
{"conformer": "5", "shape": "C2-C3-C4-C5 83°; C5-C6-C7-C8 -88°", "energy_above_the_lowest_kcal_per_mol": 0.63}

C[Si](C)(C)c1cnc([Si](C)(C)C)o1

{"conformer": "1", "shape": "C1-Si2-C5-C6 0°; N7-C8-Si9-C10 8°", "energy_above_the_lowest_kcal_per_mol": 0.00}
{"conformer": "2", "shape": "C1-Si2-C5-C6 -124°; N7-C8-Si9-C10 -132°", "energy_above_the_lowest_kcal_per_mol": 0.00}

COc1ccc(C2(C)OCCO2)cc1

{"conformer": "1", "shape": "C1-O2-C3-C4 -2°; C5-C6-C7-C8 88°", "energy_above_the_lowest_kcal_per_mol": 0.00}
{"conformer": "2", "shape": "C1-O2-C3-C4 1°; C5-C6-C7-C8 99°", "energy_above_the_lowest_kcal_per_mol": 0.01}
{"conformer": "3", "shape": "C1-O2-C3-C4 179°; C5-C6-C7-C8 -93°", "energy_above_the_lowest_kcal_per_mol": 0.02}

COc1ccc([C@H](CO)CC2CC2)cc1

{"conformer": "1", "shape": "C1-O2-C3-C4 -179°; C5-C6-C7-C8 65°; C6-C7-C8-O9 59°; C7-C8-O9-H24 -54°; C6-C7-C10-C11 -61°", "energy_above_the_lowest_kcal_per_mol": 0.00}
{"conformer": "2", "shape": "C1-O2-C3-C4 0°; C5-C6-C7-C8 -118°; C6-C7-C8-O9 58°; C7-C8-O9-H24 -54°; C6-C7-C10-C11 -64°", "energy_above_the_lowest_kcal_per_mol": 0.33}
{"conformer": "3", "shape": "C1-O2-C3-C4 -1°; C5-C6-C7-C8 -114°; C6-C7-C8-O9 58°; C7-C8-O9-H24 -54°; C6-C7-C10-C11 -172°", "energy_above_the_lowest_kcal_per_mol": 0.83}
{"conformer": "4", "shape": "C1-O2-C3-C4 0°; C5-C6-C7-C8 -111°; C6-C7-C8-O9 58°; C7-C8-O9-H24 -55°; C6-C7-C10-C11 -169°", "energy_above_the_lowest_kcal_per_mol": 0.84}
{"conformer": "5", "shape": "C1-O2-C3-C4 0°; C5-C6-C7-C8 -115°; C6-C7-C8-O9 173°; C7-C8-O9-H24 -180°; C6-C7-C10-C11 -62°", "energy_above_the_lowest_kcal_per_mol": 1.19}